Computed bond dissociation enthalpies of COCC1CC(=O)N1 (isolated molecules, 298.15 K, machine-learned potential, ±0.02 eV)

bond: radicals formed; bond dissociation enthalpy (eV)
C-O: [CH3] + [O]CC1CC(=O)N1; 3.684
C-O: C[O] + [CH2]C1CC(=O)N1; 3.727
C-C: [CH2]OC + O=C1C[CH]N1; 3.768
C-H: CO[CH]C1CC(=O)N1 + [H]; 4.134
C-H: [CH2]OCC1CC(=O)N1 + [H]; 4.197
C-H: COC[C]1CC(=O)N1 + [H]; 4.271
C-H: COCC1[CH]C(=O)N1 + [H]; 4.410
N-H: COCC1CC(=O)[N]1 + [H]; 4.758